Effects of one substituent, computed (gas phase, 298.15 K, ±0.5 kcal/mol):

Bond dissociation enthalpy

| substituent | molecule | product | bond dissociation enthalpy (kcal/mol) |
| --- | --- | --- | --- |
| H | CN(C)Cc1ccccc1 | CN(C)[CH]c1ccccc1 + [H] | 84.4 |
| methyl | CC(c1ccccc1)N(C)C | C[C](c1ccccc1)N(C)C + [H] | 85.5 |
| methoxy | COC(c1ccccc1)N(C)C | CO[C](c1ccccc1)N(C)C + [H] | 86.2 |
| formyl | CN(C)C(C=O)c1ccccc1 | CN(C)[C](C=O)c1ccccc1 + [H] | 74.3 |
| hydroxy | CN(C)C(O)c1ccccc1 | CN(C)[C](O)c1ccccc1 + [H] | 84.0 |
| 4-aminophenyl | CN(C)C(c1ccccc1)c1ccc(N)cc1 | CN(C)[C](c1ccccc1)c1ccc(N)cc1 + [H] | 80.2 |

| substituent | molecule | product | bond dissociation enthalpy (kcal/mol) |
| --- | --- | --- | --- |
| carboxy | O=C(O)CNC(=O)CCl | O=C(O)C[N]C(=O)CCl + [H] | 112.8 |
| cyano | N#CCNC(=O)CCl | N#CC[N]C(=O)CCl + [H] | 111.3 |
| methyl | CCNC(=O)CCl | CC[N]C(=O)CCl + [H] | 109.9 |
| formyl | O=CCNC(=O)CCl | O=CC[N]C(=O)CCl + [H] | 112.7 |
| phenyl | O=C(CCl)NCc1ccccc1 | O=C(CCl)[N]Cc1ccccc1 + [H] | 110.4 |
| ethynyl | C#CCNC(=O)CCl | C#CC[N]C(=O)CCl + [H] | 111.1 |
| hydroxy | O=C(CCl)NCO | O=C(CCl)[N]CO + [H] | 112.6 |
| isopropyl | CC(C)CNC(=O)CCl | CC(C)C[N]C(=O)CCl + [H] | 110.5 |
| 4-pyridyl | O=C(CCl)NCc1ccncc1 | O=C(CCl)[N]Cc1ccncc1 + [H] | 110.4 |
| hydroxymethyl | O=C(CCl)NCCO | O=C(CCl)[N]CCO + [H] | 110.2 |
| acetamido | CC(=O)NCNC(=O)CCl | CC(=O)NC[N]C(=O)CCl + [H] | 112.9 |
| nitro | O=C(CCl)NC[N+](=O)[O-] | O=C(CCl)[N]C[N+](=O)[O-] + [H] | 112.9 |

Proton affinity

| substituent | molecule | product | proton affinity (kcal/mol) |
| --- | --- | --- | --- |
| vinyl | C=Cc1nc(NC(C)=O)c[nH]1 | C=Cc1[nH]cc(NC(C)=O)[nH+]1 | 231.8 |
| methylsulfonyl | CC(=O)Nc1c[nH]c(S(C)(=O)=O)n1 | CC(=O)Nc1c[nH]c(S(C)(=O)=O)[nH+]1 | 219.5 |
| methoxycarbonyl | COC(=O)c1nc(NC(C)=O)c[nH]1 | COC(=O)c1[nH]cc(NC(C)=O)[nH+]1 | 226.9 |
| methyl | CC(=O)Nc1c[nH]c(C)n1 | CC(=O)Nc1c[nH]c(C)[nH+]1 | 232.9 |
| isopropyl | CC(=O)Nc1c[nH]c(C(C)C)n1 | CC(=O)Nc1c[nH]c(C(C)C)[nH+]1 | 234.9 |
| dimethylamino | CC(=O)Nc1c[nH]c(N(C)C)n1 | CC(=O)Nc1c[nH]c(N(C)C)[nH+]1 | 238.2 |
| phenyl | CC(=O)Nc1c[nH]c(-c2ccccc2)n1 | CC(=O)Nc1c[nH]c(-c2ccccc2)[nH+]1 | 233.9 |
| nitro | CC(=O)Nc1c[nH]c([N+](=O)[O-])n1 | CC(=O)Nc1c[nH]c([N+](=O)[O-])[nH+]1 | 212.2 |
| mercapto | CC(=O)Nc1c[nH]c(S)n1 | CC(=O)Nc1c[nH]c(S)[nH+]1 | 228.0 |
| methoxy | COc1nc(NC(C)=O)c[nH]1 | COc1[nH]cc(NC(C)=O)[nH+]1 | 229.2 |
| formyl | CC(=O)Nc1c[nH]c(C=O)n1 | CC(=O)Nc1c[nH]c(C=O)[nH+]1 | 219.6 |
| carbamoyl | CC(=O)Nc1c[nH]c(C(N)=O)n1 | CC(=O)Nc1c[nH]c(C(N)=O)[nH+]1 | 221.3 |